Bond strengths, calculated (gas phase, 298.15 K, some bonds left out, machine-learned potential, ±0.03 eV)

**C=Cc1nc(N(C)C(O)(NO)C(C)(C)C)c(C(=O)OC)cc1C#N**

bond,radicals formed,bond dissociation enthalpy (eV)
C-N,C=Cc1nc(N(C)[C](O)C(C)(C)C)c(C(=O)OC)cc1C#N + [NH]O,2.714
N-O,C=Cc1nc(N(C)C([NH])(O)C(C)(C)C)c(C(=O)OC)cc1C#N + [OH] (hydroxyl radical),3.063
C-N,C=Cc1nc([N]C)c(C(=O)OC)cc1C#N + CC(C)(C)[C](O)NO,3.267
C-N,C=Cc1nc([N]C(O)(NO)C(C)(C)C)c(C(=O)OC)cc1C#N + [CH3] (methyl radical),3.411
C-C,C=Cc1nc(N(C)[C](O)NO)c(C(=O)OC)cc1C#N + C[C](C)C (tert-butyl radical),3.413
O-H,C=Cc1nc(N(C)C(O)(N[O])C(C)(C)C)c(C(=O)OC)cc1C#N + [H] (hydrogen atom),3.532
C-C,C=Cc1nc(N(C)C(O)(NO)[C](C)C)c(C(=O)OC)cc1C#N + [CH3] (methyl radical),3.598
N-H,C=Cc1nc(N(C)C(O)([N]O)C(C)(C)C)c(C(=O)OC)cc1C#N + [H] (hydrogen atom),3.694
C-O,C=Cc1nc(N(C)C(O)(NO)C(C)(C)C)c(C([O])=O)cc1C#N + [CH3] (methyl radical),3.855
C-O,C=Cc1nc(N(C)[C](NO)C(C)(C)C)c(C(=O)OC)cc1C#N + [OH] (hydroxyl radical),4.011
C-H,[CH2]N(c1nc(C=C)c(C#N)cc1C(=O)OC)C(O)(NO)C(C)(C)C + [H] (hydrogen atom),4.025
C-N,C=Cc1n[c]c(C(=O)OC)cc1C#N + C[N]C(O)(NO)C(C)(C)C,4.113
C-H,[CH2]OC(=O)c1cc(C#N)c(C=C)nc1N(C)C(O)(NO)C(C)(C)C + [H] (hydrogen atom),4.331
C-H,[CH2]C(C)(C)C(O)(NO)N(C)c1nc(C=C)c(C#N)cc1C(=O)OC + [H] (hydrogen atom),4.367
C-O,C=Cc1nc(N(C)C(O)(NO)C(C)(C)C)c([C]=O)cc1C#N + C[O] (methoxy radical),4.418
C-C,C=Cc1nc(N(C)C(O)(NO)C(C)(C)C)[c]cc1C#N + CO[C]=O,4.421
C-H,C=[C]c1nc(N(C)C(O)(NO)C(C)(C)C)c(C(=O)OC)cc1C#N + [H] (hydrogen atom),4.594
C-H,[CH]=Cc1nc(N(C)C(O)(NO)C(C)(C)C)c(C(=O)OC)cc1C#N + [H] (hydrogen atom),4.904
C-C,[CH]=C (vinyl radical) + COC(=O)c1cc(C#N)[c]nc1N(C)C(O)(NO)C(C)(C)C,4.945
C-H,C=Cc1nc(N(C)C(O)(NO)C(C)(C)C)c(C(=O)OC)[c]c1C#N + [H] (hydrogen atom),4.952
C-C,C=Cc1[c]cc(C(=O)OC)c(N(C)C(O)(NO)C(C)(C)C)n1 + [C]#N,5.840

**CC(=O)Nc1nccc(CO)n1**

bond,radicals formed,bond dissociation enthalpy (eV)
C-H,CC(=O)Nc1nccc([CH]O)n1 + [H] (hydrogen atom),3.431
C-O,[CH2]c1ccnc(NC(C)=O)n1 + [OH] (hydroxyl radical),3.674
C-C,[CH3] (methyl radical) + O=[C]Nc1nccc(CO)n1,3.828
C-N,C[C]=O (acetyl radical) + [NH]c1nccc(CO)n1,3.958
C-C,CC(=O)Nc1n[c]ccn1 + [CH2]O,4.222
C-H,[CH2]C(=O)Nc1nccc(CO)n1 + [H] (hydrogen atom),4.248
O-H,CC(=O)Nc1nccc(C[O])n1 + [H] (hydrogen atom),4.608
N-H,CC(=O)[N]c1nccc(CO)n1 + [H] (hydrogen atom),4.616
C-H,CC(=O)Nc1n[c]cc(CO)n1 + [H] (hydrogen atom),4.669
C-N,CC([NH])=O + OCc1ccn[c]n1,4.892
C-H,CC(=O)Nc1nc[c]c(CO)n1 + [H] (hydrogen atom),5.034

**NC(=O)CNc1cccc(C2CC2)c1**

bond,radicals formed,bond dissociation enthalpy (eV)
C-N,[CH2]C(N)=O + [NH]c1cccc(C2CC2)c1,3.101
C-C,N[C]=O + [CH2]Nc1cccc(C2CC2)c1,3.473
C-H,NC(=O)[CH]Nc1cccc(C2CC2)c1 + [H] (hydrogen atom),3.542
N-H,NC(=O)C[N]c1cccc(C2CC2)c1 + [H] (hydrogen atom),3.886
C-H,NC(=O)CNc1cccc([C]2CC2)c1 + [H] (hydrogen atom),4.230
C-N,[NH]CC(N)=O + [c]1cccc(C2CC2)c1,4.340
C-N,[NH2] (amino radical) + O=[C]CNc1cccc(C2CC2)c1,4.417
C-H,NC(=O)CNc1cccc(C2[CH]C2)c1 + [H] (hydrogen atom),4.697
C-H,NC(=O)CNc1c[c]cc(C2CC2)c1 + [H] (hydrogen atom),4.879
C-C,NC(=O)CNc1c[c]ccc1 + [CH]1CC1,4.884
C-H,NC(=O)CNc1[c]c(C2CC2)ccc1 + [H] (hydrogen atom),4.892
C-H,NC(=O)CNc1cc[c]c(C2CC2)c1 + [H] (hydrogen atom),4.905
C-H,NC(=O)CNc1[c]ccc(C2CC2)c1 + [H] (hydrogen atom),4.934
N-H,[NH]C(=O)CNc1cccc(C2CC2)c1 + [H] (hydrogen atom),4.985